A relaxed molecule, calculated positions (Å). Atoms in the order of the SMILES, hydrogens last

17
C5H10BrN
C 0.020 1.479 0.332
C 0.672 0.115 0.508
C 0.665 -0.311 1.970
C -0.034 -0.943 -0.333
N 0.074 -0.631 -1.752
C -0.997 -0.498 -2.386
Br -0.993 -0.071 -4.231
H 0.519 2.227 0.946
H -1.028 1.442 0.637
H 0.061 1.808 -0.705
H 1.706 0.172 0.158
H -0.359 -0.382 2.345
H 1.194 0.414 2.587
H 1.140 -1.283 2.106
H -1.081 -1.031 -0.011
H 0.450 -1.908 -0.181
H -2.005 -0.598 -1.990

Bonds of each atom but hydrogen, with their lengths:
C1: C2 1.522, H8 1.089, H9 1.092, H10 1.089
C2: C1 1.522, C3 1.523, C4 1.525, H11 1.093
C3: C2 1.523, H12 1.093, H13 1.089, H14 1.090
C4: C2 1.525, N5 1.457, H15 1.099, H16 1.090
N5: C4 1.457, C6 1.252
C6: N5 1.252, Br7 1.894, H17 1.088
Br7: C6 1.894

Double bond: N5=C6

SMILES: CC(C)C/N=C/Br